# Bond strengths of COCC(N)CCCl (calculated, isolated molecules, 298.15 K, ±1.9 kJ/mol)

bond	radicals formed	bond dissociation enthalpy (kJ/mol)
C-O	methyl radical, [CH3] + NC(C[O])CCCl	350.8
C-O	methoxy radical, C[O] + [CH2]C(N)CCCl	363.8
C-C	[CH2]OC + N[CH]CCCl	337.5
C-N	COC[CH]CCCl + amino radical, [NH2]	367.7
C-C	COC[CH]N + [CH2]CCl	347.8
C-C	[CH2]C(N)COC + [CH2]Cl	373.7
C-Cl	[CH2]CC(N)COC + chlorine atom, [Cl]	356.8
C-H	[CH2]OCC(N)CCCl + hydrogen atom, [H]	403.0
C-H	CO[CH]C(N)CCCl + hydrogen atom, [H]	401.1
C-H	COC[C](N)CCCl + hydrogen atom, [H]	385.1
N-H	COCC([NH])CCCl + hydrogen atom, [H]	423.3
C-H	COCC(N)[CH]CCl + hydrogen atom, [H]	413.2
C-H	COCC(N)C[CH]Cl + hydrogen atom, [H]	407.4